Tautomeric equilibria (calculated, gas phase, 298.15 K, machine-learned potential, ±1.7 kJ/mol)

{"tautomer_a": "C=C(O)OC=C(O)OC", "tautomer_b": "COC(=O)COC(C)=O", "delta_h_a_to_b_kj_per_mol": -219.4, "delta_g_a_to_b_kj_per_mol": -222.1}
{"tautomer_a": "C=C(O)OCC(=O)OC", "tautomer_b": "COC(=O)COC(C)=O", "delta_h_a_to_b_kj_per_mol": -111.7, "delta_g_a_to_b_kj_per_mol": -116.1}
{"tautomer_a": "COC(O)=COC(C)=O", "tautomer_b": "COC(=O)COC(C)=O", "delta_h_a_to_b_kj_per_mol": -118.0, "delta_g_a_to_b_kj_per_mol": -116.5}
{"tautomer_a": "C=C(O)OCSC", "tautomer_b": "CSCOC(C)=O", "delta_h_a_to_b_kj_per_mol": -109.2, "delta_g_a_to_b_kj_per_mol": -111.2}